**Geometry, computed (gas phase, Å, at the energy minimum)**

26
C8H9F3N4O2
C 1.231 0.409 -0.745
C 0.652 -0.300 -1.963
H -1.101 2.373 1.832
O -2.952 -0.182 1.714
F 3.141 0.896 1.190
N -2.237 -2.428 -1.586
C -1.190 -0.915 -0.352
F 3.999 -0.009 -0.554
H -0.406 1.749 -0.463
H 1.413 -0.948 -2.396
O 1.936 -0.586 0.044
H -0.210 -0.585 1.491
H 0.673 1.606 0.935
C 0.166 1.047 0.147
H 0.394 0.449 -2.714
C -1.980 0.526 1.514
H -2.950 -1.898 0.270
C 3.154 -0.232 0.459
C -0.773 -0.006 0.751
F 3.645 -1.201 1.205
N -1.221 -2.001 -2.286
N -1.897 1.788 1.990
C -0.555 -1.068 -1.554
H 1.946 1.166 -1.064
N -2.219 -1.782 -0.412
H -2.659 2.131 2.547
SMILES: NC(=O)[C@@H]1C[C@@H](OC(F)(F)F)Cc2nn[nH]c21

26
C8H9F3N4O2
F 2.411 2.633 -0.113
H 0.503 -0.490 1.764
C -0.219 -1.699 -1.028
H -1.509 -3.033 1.486
N -1.064 -3.603 -0.441
H -1.068 1.104 -0.316
O 1.170 1.638 -1.675
C 0.384 -0.609 -1.843
F 3.389 1.484 -1.635
F 2.413 3.333 -2.153
C -0.569 -1.570 0.289
N -0.534 -2.956 -1.443
H 1.202 -0.977 -2.461
O -1.988 -1.180 2.695
N -1.964 1.051 2.373
H -2.702 1.171 3.042
C 2.322 2.255 -1.399
H 1.811 0.123 -0.410
H -0.356 -0.162 -2.509
H 0.234 1.688 0.736
N -1.081 -2.773 0.612
C 0.888 0.461 -0.886
C -0.383 -0.357 1.133
C -1.531 -0.203 2.126
C -0.138 0.825 0.185
H -1.621 1.846 1.872
SMILES: NC(=O)[C@@H]1C[C@H](OC(F)(F)F)Cc2nn[nH]c21

28
C9H17NO
H -1.049 2.797 -2.618
C 0.572 2.712 -0.389
H -0.416 0.823 1.390
H -1.526 1.091 -2.610
H -1.619 -1.713 0.208
C -0.027 -3.278 1.764
H 1.496 2.470 0.136
C -0.858 0.257 0.551
C 1.305 -0.309 -0.295
H -1.980 2.157 -1.274
C 1.161 -1.760 0.136
C -1.191 1.919 -1.988
H -0.188 2.959 0.352
H 0.758 -2.346 -0.692
C 0.219 -1.862 1.323
C 0.112 1.564 -1.289
H 0.870 1.418 -2.062
H 2.135 -2.179 0.387
H 1.935 -0.244 -1.182
H 1.811 0.254 0.509
H -1.804 0.733 0.298
N 0.006 0.262 -0.618
H 0.659 -1.346 2.188
H -0.733 -3.386 2.611
H -1.761 -1.172 1.885
C -1.110 -1.172 1.008
H 0.752 3.605 -0.987
O 0.470 -4.255 1.259
SMILES: CC(C)N1CCC(C=O)CC1

14
C3H3F3N2O3
F 0.957 -0.359 2.879
H -0.094 -0.522 -3.742
F -0.687 -1.704 2.517
O 0.649 1.832 0.941
H 0.658 1.712 -1.471
H -0.411 -1.077 0.286
C 0.298 0.854 0.334
N 0.329 0.849 -1.071
O 0.160 0.227 -3.190
C -0.015 -0.163 -1.920
F -1.047 0.392 2.864
N -0.153 -0.307 0.890
O -0.420 -1.258 -1.602
C -0.226 -0.476 2.285
SMILES: O=C(O)NC(=O)NC(F)(F)F

12
C3H6FNS
F -0.900 1.979 -1.851
H 1.290 -0.564 2.006
H 0.564 0.686 -2.318
H -1.081 0.015 -2.232
C -0.377 0.707 -1.770
C 0.636 -1.351 1.645
H 1.048 -2.328 1.880
H -0.788 1.961 0.348
N -0.409 1.074 0.674
S 0.518 -1.278 -0.146
H -0.349 -1.235 2.087
C -0.152 0.334 -0.323
SMILES: CSC(=N)CF

25
C6H15NO2Si
C -1.638 -0.716 -2.436
N 1.297 -1.464 -0.887
H 2.004 -0.604 2.416
H -1.233 -1.108 -3.373
H 1.404 0.919 3.093
H -0.700 2.584 1.619
H 2.527 0.937 1.734
H -2.026 -0.618 0.982
H -2.700 -0.520 -2.554
O 1.561 -2.129 0.328
H -0.863 -1.683 1.781
H -1.506 -0.273 2.632
H -1.491 -1.465 -1.655
H 1.966 -2.947 0.030
H 0.809 -0.131 -2.819
C -1.174 -0.645 1.662
H 0.485 2.763 0.330
C 0.733 -0.331 -0.689
C 1.680 0.405 2.170
H 0.760 1.415 -1.941
H -1.136 2.170 -0.046
Si 0.229 0.388 1.000
C 0.377 0.396 -1.963
O -1.029 0.516 -2.103
C -0.334 2.139 0.691
SMILES: COC/C(=N/O)[Si](C)(C)C